Bird cut from silicon carbide, C21H58Si19, heated, 1.5 ps at each temperature, computed

temperature (K)  bonds left from before heating  pieces  outcome
300              100%                            1       holds its shape
700              100%                            1       holds its shape
1100             100%                            1       bends but holds
1600             100%                            1       bends but holds
2200             100%                            1       holds its shape

* * *

Bracelet cut from silicon carbide, C33H92Si31, heated, 1.5 ps at each temperature

temperature (K)  bonds left from before heating  pieces  outcome
300              100%                            1       holds its shape
700              100%                            1       holds its shape
1100             100%                            1       holds its shape
1600             100%                            1       bends but holds
2200             100%                            1       bends but holds

* * *

Giraffe cut from gold, Au70

Root-mean-square spreads of the atoms along three axes (Å): as cut 7.5 × 4.8 × 1.8, relaxed 4.0 × 3.2 × 2.1

Energy released: 41.4 eV, error not measured

* * *

Stool cut from silicon carbide, C7H22Si8, heated, 1.5 ps at each temperature

| temperature (K) | bonds left from before heating | pieces | outcome |
| --- | --- | --- | --- |
| 300 | 100% | 1 | holds its shape |
| 700 | 100% | 1 | holds its shape |
| 1100 | 100% | 1 | bends but holds |
| 1600 | 100% | 1 | holds its shape |
| 2200 | 100% | 1 | holds its shape |